Gate cut from calcium oxide, Ca17O17, computed

Root-mean-square spreads of the atoms along three axes (Å): as cut 6.5 × 2.5 × 1.2, relaxed 3.3 × 2.2 × 1.3

Energy released: 27.5 eV, ±2%

As cut (Å):
O -9.41 -0.02 7.08
Ca -9.40 2.36 7.07
Ca -7.06 -0.02 2.33
O -7.03 0.03 4.71
Ca -7.08 -0.01 7.03
O -7.01 2.35 7.04
Ca -4.68 -0.03 0.01
O -4.74 0.01 2.35
Ca -4.71 -0.00 4.67
O -4.71 0.02 7.03
O -4.68 2.35 0.01
Ca -4.72 2.33 2.34
O -4.74 2.35 4.69
Ca -4.65 2.34 7.05
Ca -2.34 -0.03 7.03
O -2.34 2.34 7.10
O -0.00 0.02 7.02
Ca -0.00 2.35 7.05
Ca 2.36 0.01 7.02
O 2.34 2.36 7.05
O 4.69 -0.01 7.00
Ca 4.69 2.33 7.07
O 7.03 0.04 -0.01
Ca 7.07 -0.01 2.36
O 7.07 0.04 4.72
Ca 7.04 0.00 7.05
Ca 7.05 2.36 -0.03
O 7.05 2.38 2.38
Ca 7.05 2.33 4.67
O 7.05 2.34 7.07
O 9.40 0.03 7.06
Ca 9.42 2.33 7.05
Ca 11.78 0.01 7.05
O 11.78 2.37 7.05

Relaxed (Å):
O -4.42 -0.76 6.80
Ca -4.63 1.30 7.21
Ca -2.42 2.37 3.48
O -2.48 0.14 2.93
Ca -3.44 -0.43 4.86
O -3.59 1.82 5.35
Ca -1.80 0.72 0.94
O -1.45 2.73 1.57
Ca -0.34 -0.38 3.81
O -1.33 -0.54 5.96
O 0.19 0.29 1.46
Ca 0.61 2.32 2.34
O -0.27 2.07 4.44
Ca -1.58 1.75 6.40
Ca -2.53 -1.00 7.93
O -2.79 1.28 8.35
O -0.64 -0.76 9.08
Ca -0.93 1.30 9.47
Ca 0.62 -0.44 7.33
O 0.22 1.85 7.70
O 2.51 0.36 6.42
Ca 1.51 2.36 5.94
O 1.65 -1.43 3.52
Ca 3.27 -0.38 4.53
O 5.24 0.71 4.87
Ca 4.45 1.43 6.88
Ca 2.11 -0.48 1.68
O 2.73 1.34 2.79
Ca 4.39 2.52 3.74
O 3.57 3.26 5.76
O 6.31 2.60 7.07
Ca 5.48 4.32 6.10
Ca 7.10 1.85 5.22
O 6.27 3.57 4.25

* * *

House cut from copper, Cu44, heated, 1.5 ps at each temperature

temperature (K),bonds left from before heating,pieces,outcome
300,100%,1,holds its shape
700,100%,1,holds its shape
1100,96%,1,holds its shape
1600,64%,1,loses its order
2200,39%,1,loses its order